## Conformers (computed, gas phase, atoms numbered as in the SMILES, hydrogens last, from a machine-learned potential, ±0.004 eV)

### CC(C)(C)C/C=C\CP(=O)(O)O

conformer: shape | energy above the lowest (eV)
1: C1-C2-C5-C6 175°; C2-C5-C6-C7 107°; C6-C7-C8-P9 87°; C7-C8-P9-O10 -68°; C8-P9-O11-H28 -113° | 0.000
2: C1-C2-C5-C6 64°; C2-C5-C6-C7 -114°; C6-C7-C8-P9 129°; C7-C8-P9-O10 55°; C8-P9-O11-H28 116° | 0.021
3: C1-C2-C5-C6 66°; C2-C5-C6-C7 -108°; C6-C7-C8-P9 -99°; C7-C8-P9-O10 -175°; C8-P9-O11-H28 -146° | 0.029
4: C1-C2-C5-C6 177°; C2-C5-C6-C7 110°; C6-C7-C8-P9 95°; C7-C8-P9-O10 169°; C8-P9-O11-H28 -147° | 0.077

### CC(C)C/C=C/CC(=O)N=[N+]=[N-]

1: C1-C2-C4-C5 -65°; C2-C4-C5-C6 118°; C5-C6-C7-C8 126°; C6-C7-C8-O9 7°; C7-C8-N10-N11 -179° | 0.000
2: C1-C2-C4-C5 -174°; C2-C4-C5-C6 -118°; C5-C6-C7-C8 -110°; C6-C7-C8-O9 111°; C7-C8-N10-N11 177° | 0.004
3: C1-C2-C4-C5 -65°; C2-C4-C5-C6 118°; C5-C6-C7-C8 -126°; C6-C7-C8-O9 -12°; C7-C8-N10-N11 178° | 0.008
4: C1-C2-C4-C5 -172°; C2-C4-C5-C6 -118°; C5-C6-C7-C8 113°; C6-C7-C8-O9 -116°; C7-C8-N10-N11 -179° | 0.011

### CC(C)C/C=C\CC(=O)N=[N+]=[N-]

1: C1-C2-C4-C5 -63°; C2-C4-C5-C6 121°; C5-C6-C7-C8 -75°; C6-C7-C8-O9 120°; C7-C8-N10-N11 176° | 0.000
2: C1-C2-C4-C5 -171°; C2-C4-C5-C6 -103°; C5-C6-C7-C8 118°; C6-C7-C8-O9 5°; C7-C8-N10-N11 -179° | 0.008
3: C1-C2-C4-C5 -172°; C2-C4-C5-C6 -109°; C5-C6-C7-C8 -137°; C6-C7-C8-O9 -13°; C7-C8-N10-N11 179° | 0.027
4: C1-C2-C4-C5 -58°; C2-C4-C5-C6 -98°; C5-C6-C7-C8 115°; C6-C7-C8-O9 12°; C7-C8-N10-N11 -179° | 0.033